Enthalpies of isomers, calculated (isolated molecules, 298.15 K)

**C11H15N7O2S (±4 kJ/mol)**

| isomer | relative enthalpy (kJ/mol) |
| --- | --- |
| COC(=O)[C@@H](CCCc1ncns1)c1nncnc1NN | 0.0 |
| ON[C@@H]1N[C@@H](Oc2cscn2)CC[C@@H]1/N=C/n1cncn1 | 104.5 |
| NS(=O)(=O)[C@@H](C1CCC1)N(c1cccnn1)c1c[nH]nn1 | 144.7 |
| C=CN[C@@H](NO)Sc1cc(NC(=O)[C@@H](N)C#N)c(C)nn1 | 174.9 |

**C7H10O2 (±0.8 kJ/mol)**

| isomer | relative enthalpy (kJ/mol) |
| --- | --- |
| C/C=C/C(=O)CC(C)=O | 0.0 |
| C/C=C\C(=O)CC(C)=O | 12.2 |

**C7H12N2O2 (±0.9 kJ/mol)**

| isomer | relative enthalpy (kJ/mol) |
| --- | --- |
| C/N=C(\CNC(C)=O)C(C)=O | 0.0 |
| C/N=C(/CNC(C)=O)C(C)=O | 17.0 |

**C10H13F3N6O3S2 (±4 kJ/mol)**

| isomer | relative enthalpy (kJ/mol) |
| --- | --- |
| CN(C)c1cn([C@@H](Nc2nsc(OC(F)(F)F)n2)S(C)(=O)=O)cn1 | 0.0 |
| CN(CCO)[C@@](C)(COC(F)(F)F)c1nnsc1Sc1nnno1 | 287.8 |

**C7H7NO3 (±2 kJ/mol)**

| isomer | relative enthalpy (kJ/mol) |
| --- | --- |
| COC(=O)c1cccnc1O | 0.0 |
| O=C(O)c1cccnc1CO | 8.8 |
| COc1ncccc1C(=O)O | 17.7 |
| CC(=O)Oc1ncccc1O | 21.7 |
| COc1ccnc(C(=O)O)c1 | 24.3 |
| COC(=O)c1ncccc1O | 24.8 |
| COc1cccnc1C(=O)O | 58.0 |
| O=C(O)c1coc(C2CC2)n1 | 101.4 |
| C=Cc1nc(OC(C)=O)co1 | 112.7 |
| C=Cc1nc(C(=O)OC)co1 | 119.7 |
| C=Cc1coc(OC(C)=O)n1 | 119.7 |
| O=C(O)c1nc(C2CC2)co1 | 126.5 |

**C14H20N4O3S (±1.3 kJ/mol)**

| isomer | relative enthalpy (kJ/mol) |
| --- | --- |
| NN(C=O)c1ccccc1NS(=O)(=O)[C@@H]1C[C@H]2CNCC[C@H]21 | 0.0 |
| NN(C=O)c1ccccc1NS(=O)(=O)[C@@H]1C[C@@H]2CNCC[C@@H]21 | 10.9 |
| NN(C=O)c1ccccc1NS(=O)(=O)[C@@H]1C[C@@H]2CNCC[C@H]21 | 32.1 |
| NN(C=O)c1ccccc1NS(=O)(=O)[C@@H]1C[C@H]2CNCC[C@@H]21 | 35.6 |

**C14H20ClN7 (±1.3 kJ/mol)**

| isomer | relative enthalpy (kJ/mol) |
| --- | --- |
| CN(c1ccnc(Cl)c1)[C@H]1N[C@@H](CCc2ccn[nH]2)[C@@H](N)N1 | 0.0 |
| CN(c1ccnc(Cl)c1)[C@@H]1N[C@@H](N)[C@H](CCc2ccn[nH]2)N1 | 0.8 |
| CN(c1ccnc(Cl)c1)[C@@H]1N[C@H](N)[C@@H](CCc2ccn[nH]2)N1 | 4.3 |
| CN(c1ccnc(Cl)c1)[C@@H]1N[C@@H](CCc2ccn[nH]2)[C@@H](N)N1 | 9.3 |

**C6H11BrN2O (±0.8 kJ/mol)**

| isomer | relative enthalpy (kJ/mol) |
| --- | --- |
| C[C@@]1(/C=N/O)CC[C@H](Br)N1 | 0.0 |
| C[C@@]1(/C=N/O)CC[C@@H](Br)N1 | 0.9 |
| C[C@@]1(/C=N\O)CC[C@H](Br)N1 | 4.4 |
| C[C@@]1(/C=N\O)CC[C@@H](Br)N1 | 6.4 |